**Bonds broken and formed, calculated (isolated molecules, 298.15 K, bond dissociation enthalpies in kJ/mol, from a machine-learned potential, ±2 kJ/mol)**

C=CC(OC(C)=N)SC + water (O) -> CC(=N)O + C=CC(O)SC: ΔH 1.5 kJ/mol
  broken: C-O in C=CC(OC(C)=N)SC 387.1, O-H in water (O) 496.4
  formed: C-O in CC(=N)O 451.0, O-H in C=CC(O)SC 431.0

C#CCC(=O)OCC=C + hydrogen ([H][H]) -> C#CCC(=O)OC + ethylene (C=C): ΔH -26.7 kJ/mol
  broken: C-C in C#CCC(=O)OCC=C 417.0, H-H in hydrogen ([H][H]) 435.4
  formed: C-H in C#CCC(=O)OC 417.0, C-H in ethylene (C=C) 462.1